Computed reaction thermochemistry (gas phase, 298.15 K, ±0.6 kcal/mol)

reaction,heat of reaction (kcal/mol)
C[Si](C)(C)CC(N)O + C ⇌ CC[Si](C)(C)C + NCO,8.6
CC1CC(=O)N(N)C1 + ClCl ⇌ CC1(Cl)CC(=O)N(N)C1 + Cl,-31.1
OC1CCC(S)CC1 ⇌ SC1CC=CCC1 + O,10.5